Computed tautomers (gas phase, 298.15 K, ±1.4 to 4 kJ/mol)

| tautomer A | tautomer B | ΔH (A to B) (kJ/mol) | ΔG (A to B) (kJ/mol) |
| --- | --- | --- | --- |
| C#CCC(=O)CO | C#CC=C(O)CO | 23 | 24 |
| C#CCC(=O)CO | C#CCC(O)=CO | 37 | 38 |
| C#CCC(=O)CO | C#CCC(O)C=O | 11 | 12 |
| COC(=O)C(=O)Cc1ccc(Cl)cc1 | COC(=O)C(O)=Cc1ccc(Cl)cc1 | -11 | -8 |
| CC(=O)NC1CCO1 | C=C(O)NC1CCO1 | 95 | 100 |
| CC(=O)NC1CCO1 | CC(O)=NC1CCO1 | 35 | 39 |
| CC#CC=CC=NO | CC#CC=CCN=O | 83 | 81 |
| C[Si](C)(C)c1onnc1C(=O)Oc1ccc(C=NO)nn1 | C[Si](C)(C)c1onnc1C(=O)OC1=NNC(=CN=O)C=C1 | 61 | 64 |
| C[Si](C)(C)c1onnc1C(=O)Oc1ccc(C=NO)nn1 | C[Si](C)(C)c1onnc1C(=O)OC1=NNC(=C=NO)C=C1 | 156 | 152 |
| C[Si](C)(C)c1onnc1C(=O)Oc1ccc(C=NO)nn1 | C[Si](C)(C)c1onnc1C(=O)Oc1ccc(CN=O)nn1 | 79 | 76 |
| O=C(CO)NCCl | OCC(O)=NCCl | 53 | 55 |
| O=C(CO)NCCl | OC=C(O)NCCl | 95 | 97 |
| O=C(CO)NCCl | O=CC(O)NCCl | 69 | 70 |
| CC(=O)COC(=O)c1cccc(C=O)c1 | C=C(O)COC(=O)c1cccc(C=O)c1 | 40 | 44 |
| CC(=O)COC(=O)c1cccc(C=O)c1 | CC(O)=COC(=O)c1cccc(C=O)c1 | 38 | 37 |
| COc1cccc(C(=O)OCC(C)=O)c1 | COc1cccc(C(=O)OC=C(C)O)c1 | 39 | 38 |
| COc1cccc(C(=O)OCC(C)=O)c1 | C=C(O)COC(=O)c1cccc(OC)c1 | 39 | 42 |